Reaction enthalpies from bond strengths, calculated (isolated molecules, 298.15 K, bond dissociation enthalpies in kJ/mol, ±2 kJ/mol)

C=CC(O)SC=CBr + Cl → C=CC(O)SC=CCl + Br: ΔH 5.9 kJ/mol
  broken: C-Br in C=CC(O)SC=CBr 340.1, Cl-H in Cl 431.1
  formed: C-Cl in C=CC(O)SC=CCl 400.6, Br-H in Br 364.7